Reaction enthalpies from bond strengths, computed (isolated molecules, 298.15 K, bond dissociation enthalpies in kJ/mol, from a machine-learned potential, ±1.8 kJ/mol):

CCC(=O)C(C)=O + hydrogen fluoride, F → CCC(=O)F + acetaldehyde, CC=O
Broken: C-C in CCC(=O)C(C)=O 308.0, F-H in hydrogen fluoride, F 570.3
Formed: C-F in CCC(=O)F 510.1, C-H in acetaldehyde, CC=O 372.9
ΔH = 878.3 - 883.0 = -4.7 kJ/mol

[SiH3]C[SiH3] + chloromethane, CCl → C[SiH3] + [SiH3]CCl
Broken: Si-C in [SiH3]C[SiH3] 367.9, C-Cl in chloromethane, CCl 349.7
Formed: Si-C in C[SiH3] 371.7, C-Cl in [SiH3]CCl 334.8
ΔH = 717.6 - 706.5 = 11.1 kJ/mol